Computed conformers (isolated molecules, atoms numbered as in the SMILES, hydrogens last, ±0.4 kJ/mol)

O=C(O)/C=N\OC(=O)COC(F)(F)F:

conformer: shape | energy above the lowest (kJ/mol)
- 1: O1-C2-O3-H15 0°; O1-C2-C4-N5 -8°; C4-N5-O6-C7 -180°; N5-O6-C7-O8 1°; O6-C7-C9-O10 -177° | 0.00
- 2: O1-C2-O3-H15 0°; O1-C2-C4-N5 -6°; C4-N5-O6-C7 179°; N5-O6-C7-O8 -1°; O6-C7-C9-O10 179° | 0.91
- 3: O1-C2-O3-H15 -2°; O1-C2-C4-N5 113°; C4-N5-O6-C7 180°; N5-O6-C7-O8 -179°; O6-C7-C9-O10 -179° | 1.38
- 4: O1-C2-O3-H15 -1°; O1-C2-C4-N5 35°; C4-N5-O6-C7 -172°; N5-O6-C7-O8 3°; O6-C7-C9-O10 -11° | 2.38
- 5: O1-C2-O3-H15 0°; O1-C2-C4-N5 -127°; C4-N5-O6-C7 -170°; N5-O6-C7-O8 5°; O6-C7-C9-O10 -175° | 2.79

CC(=O)Nc1ncnc(NCc2nnn[nH]2)c1S:

- 1: C1-C2-N4-C5 -2°; C2-N4-C5-N6 0°; N8-C9-N10-C11 -8°; C9-N10-C11-C12 80°; N10-C11-C12-N13 114°; hydrogen bond N16-H···N8 2.21 Å | 0.00
- 2: C1-C2-N4-C5 1°; C2-N4-C5-N6 1°; N8-C9-N10-C11 0°; C9-N10-C11-C12 76°; N10-C11-C12-N13 112°; hydrogen bond N16-H···N8 2.23 Å | 0.56
- 3: C1-C2-N4-C5 -170°; C2-N4-C5-N6 127°; N8-C9-N10-C11 -10°; C9-N10-C11-C12 81°; N10-C11-C12-N13 115°; hydrogen bond N16-H···N8 2.19 Å | 1.73
- 4: C1-C2-N4-C5 -168°; C2-N4-C5-N6 132°; N8-C9-N10-C11 -137°; C9-N10-C11-C12 49°; N10-C11-C12-N13 96°; hydrogen bond N16-H···O3 1.94 Å | 13.82